Conformers (computed, isolated molecules, atoms numbered as in the SMILES, hydrogens last, machine-learned potential, ±0.4 kJ/mol)

**C#CCC(=O)/C=C\CCc1ccccc1**

conformer: shape | relative energy (kJ/mol)
- 1: C2-C3-C4-O5 2°; C3-C4-C6-C7 -138°; C6-C7-C8-C9 99°; C7-C8-C9-C10 -63°; C8-C9-C10-C11 -68° | 0.0
- 2: C2-C3-C4-O5 130°; C3-C4-C6-C7 -167°; C6-C7-C8-C9 -85°; C7-C8-C9-C10 176°; C8-C9-C10-C11 -78° | 0.2
- 3: C2-C3-C4-O5 -126°; C3-C4-C6-C7 168°; C6-C7-C8-C9 85°; C7-C8-C9-C10 -174°; C8-C9-C10-C11 74° | 0.3
- 4: C2-C3-C4-O5 -134°; C3-C4-C6-C7 -166°; C6-C7-C8-C9 -88°; C7-C8-C9-C10 177°; C8-C9-C10-C11 -80° | 0.4
- 5: C2-C3-C4-O5 -131°; C3-C4-C6-C7 -160°; C6-C7-C8-C9 110°; C7-C8-C9-C10 -61°; C8-C9-C10-C11 -58° | 1.1

**C#CCC(=O)/C=C/CS**

- 1: C2-C3-C4-O5 -115°; C3-C4-C6-C7 2°; C6-C7-C8-S9 -116°; C7-C8-S9-H17 59° | 0.0
- 2: C2-C3-C4-O5 115°; C3-C4-C6-C7 -2°; C6-C7-C8-S9 -119°; C7-C8-S9-H17 57° | 0.3
- 3: C2-C3-C4-O5 130°; C3-C4-C6-C7 179°; C6-C7-C8-S9 115°; C7-C8-S9-H17 -58° | 0.8
- 4: C2-C3-C4-O5 -131°; C3-C4-C6-C7 177°; C6-C7-C8-S9 118°; C7-C8-S9-H17 -58° | 0.9
- 5: C2-C3-C4-O5 0°; C3-C4-C6-C7 0°; C6-C7-C8-S9 117°; C7-C8-S9-H17 -60° | 4.5

**C#CCC(=O)/C=C/CS(C)(=O)=O**

- 1: C2-C3-C4-O5 118°; C3-C4-C6-C7 -7°; C6-C7-C8-S9 -121°; C7-C8-S9-C10 60° | 0.0
- 2: C2-C3-C4-O5 -135°; C3-C4-C6-C7 177°; C6-C7-C8-S9 -119°; C7-C8-S9-C10 63° | 3.1
- 3: C2-C3-C4-O5 134°; C3-C4-C6-C7 -179°; C6-C7-C8-S9 -121°; C7-C8-S9-C10 63° | 4.2
- 4: C2-C3-C4-O5 132°; C3-C4-C6-C7 -179°; C6-C7-C8-S9 -88°; C7-C8-S9-C10 -57° | 5.2
- 5: C2-C3-C4-O5 1°; C3-C4-C6-C7 0°; C6-C7-C8-S9 118°; C7-C8-S9-C10 -67° | 6.4

**C#CCC(=O)/C=C\CS(C)(=O)=O**

- 1: C2-C3-C4-O5 -124°; C3-C4-C6-C7 164°; C6-C7-C8-S9 106°; C7-C8-S9-C10 -69° | 0.0
- 2: C2-C3-C4-O5 -134°; C3-C4-C6-C7 -163°; C6-C7-C8-S9 -109°; C7-C8-S9-C10 69° | 0.5
- 3: C2-C3-C4-O5 0°; C3-C4-C6-C7 -164°; C6-C7-C8-S9 -107°; C7-C8-S9-C10 70° | 4.0

**C#CCC(=O)/C=C/C[N+](=O)[O-]**

- 1: C2-C3-C4-O5 -114°; C3-C4-C6-C7 1°; C6-C7-C8-N9 -126°; C7-C8-N9-O10 -48° | 0.0
- 2: C2-C3-C4-O5 -130°; C3-C4-C6-C7 179°; C6-C7-C8-N9 2°; C7-C8-N9-O10 -91° | 0.6
- 3: C2-C3-C4-O5 -120°; C3-C4-C6-C7 3°; C6-C7-C8-N9 124°; C7-C8-N9-O10 -126° | 0.6
- 4: C2-C3-C4-O5 135°; C3-C4-C6-C7 -175°; C6-C7-C8-N9 -123°; C7-C8-N9-O10 -65° | 0.8
- 5: C2-C3-C4-O5 -136°; C3-C4-C6-C7 -178°; C6-C7-C8-N9 -122°; C7-C8-N9-O10 122° | 1.2

**C#CCC(=O)/C=C/Cc1ccccc1**

- 1: C2-C3-C4-O5 -129°; C3-C4-C6-C7 180°; C6-C7-C8-C9 2°; C7-C8-C9-C10 -89° | 0.0
- 2: C2-C3-C4-O5 117°; C3-C4-C6-C7 -4°; C6-C7-C8-C9 -119°; C7-C8-C9-C10 -117° | 1.0
- 3: C2-C3-C4-O5 -115°; C3-C4-C6-C7 2°; C6-C7-C8-C9 -118°; C7-C8-C9-C10 -118° | 1.4
- 4: C2-C3-C4-O5 114°; C3-C4-C6-C7 -1°; C6-C7-C8-C9 0°; C7-C8-C9-C10 -90° | 1.4
- 5: C2-C3-C4-O5 -134°; C3-C4-C6-C7 179°; C6-C7-C8-C9 -116°; C7-C8-C9-C10 -106° | 2.5